Calculated forces (±0.9 kJ/mol/Å), one bond to hydrogen stretched or pressed. Atoms in the order of the SMILES, hydrogens last

molecule                         bond    relaxed length (Å)  length (Å)  force on H, away from its neighbour (kJ/mol/Å)  energy above the relaxed shape (kJ/mol)
C=C(C)C[C@H](O)[C@@H](O)c1cccs1  C7–H23  1.095               1.204       -241.2                                          14.7